Torsional energies (computed, isolated molecules, the rest relaxed at each angle, atoms numbered as in the SMILES, hydrogens last, ±0.4 kJ/mol):

**CCC(F)(F)F**

| C1-C2-C3-F4 angle (degrees) | torsional energy (kJ/mol) |
| --- | --- |
| 0 | 16 |
| 30 | 8 |
| 60 | 0 |
| 90 | 8 |
| 120 | 16 |
| 150 | 8 |
| 180 | 0 |
| 210 | 8 |
| 240 | 16 |
| 270 | 8 |
| 300 | 0 |
| 330 | 8 |

**C#CC[C@@H]1O[C@@H]1c1cccs1**

| O5-C6-C7-C8 angle (degrees) | torsional energy (kJ/mol) |
| --- | --- |
| 0 | 0 |
| 30 | 2 |
| 60 | 7 |
| 90 | 11 |
| 120 | 9 |
| 150 | 4 |
| 180 | 1 |
| 210 | 2 |
| 240 | 3 |
| 270 | 9 |
| 300 | 15 |
| 330 | 6 |

**CC(=O)C/C=C/C#N**

| C1-C2-C4-C5 angle (degrees) | torsional energy (kJ/mol) |
| --- | --- |
| 0 | 6 |
| 30 | 4 |
| 60 | 3 |
| 90 | 2 |
| 120 | 3 |
| 150 | 1 |
| 180 | 0 |
| 210 | 1 |
| 240 | 3 |
| 270 | 2 |
| 300 | 3 |
| 330 | 4 |

**O=C1OC[C@@H]1c1cccs1**

| C4-C5-C6-C7 angle (degrees) | torsional energy (kJ/mol) |
| --- | --- |
| 0 | 5 |
| 30 | 4 |
| 60 | 6 |
| 90 | 4 |
| 120 | 2 |
| 150 | 2 |
| 180 | 4 |
| 210 | 4 |
| 240 | 1 |
| 270 | 0 |
| 300 | 2 |
| 330 | 4 |

**C=C(Cl)/C=C/C(C)=O**

| C4-C5-C6-C7 angle (degrees) | torsional energy (kJ/mol) |
| --- | --- |
| 0 | 2 |
| 30 | 6 |
| 60 | 17 |
| 90 | 25 |
| 120 | 15 |
| 150 | 4 |
| 180 | 0 |
| 210 | 4 |
| 240 | 15 |
| 270 | 25 |
| 300 | 17 |
| 330 | 6 |

**C=C=Cc1ccc([N+](=O)[O-])cc1**

| C6-C7-N8-O9 angle (degrees) | torsional energy (kJ/mol) |
| --- | --- |
| 0 | 0 |
| 30 | 4 |
| 60 | 16 |
| 90 | 24 |
| 120 | 16 |
| 150 | 4 |
| 180 | 0 |
| 210 | 4 |
| 240 | 16 |
| 270 | 24 |
| 300 | 16 |
| 330 | 4 |